Calculated positions (Å) and forces (eV/Å, ±0.009), a distorted molecule. Atoms in the order of the SMILES, hydrogens last

# C/C=C/C=C\C(=O)OC

Energy above the relaxed shape: 9.072 eV

atom  x (Å)   y (Å)   z (Å)   Fx (eV/Å)  Fy (eV/Å)  Fz (eV/Å)
C1    -3.484  0.771   -0.582  -10.566    3.899      -1.799
C2    -2.372  1.437   -0.487  9.924      3.652      0.890
C3    -1.184  0.727   -0.348  -0.981     -3.150     2.658
C4    -0.023  1.416   -0.069  7.734      -2.896     -0.872
C5    1.439   0.766   0.025   -10.251    0.305      0.385
C6    1.649   -0.592  0.286   -0.040     -5.892     -2.004
O7    0.900   -1.625  0.038   1.808      3.948      1.459
O8    3.010   -0.816  0.510   -1.987     -2.357     -0.146
C9    3.228   -2.422  0.511   6.867      12.371     23.112
H10   -4.377  1.201   0.573   1.803      -0.591     -3.239
H11   -3.991  1.052   -1.706  0.461      -0.987     3.303
H12   -3.538  -0.166  -0.308  0.323      -4.968     0.597
H13   -2.060  2.564   -0.530  -1.820     -1.882     -0.221
H14   -1.080  -0.471  -0.017  -0.719     3.142      -1.498
H15   0.111   2.409   -0.353  -0.312     1.872      -0.019
H16   2.288   1.236   0.037   4.109      3.602      0.091
H17   2.950   -2.704  -0.176  -8.369     -9.047     -21.758
H18   2.655   -2.730  1.410   0.537      -0.150     -0.839
H19   4.246   -2.313  0.722   1.479      -0.871     -0.099